Conformers of CS[C@@H]1C[C@@]2(C(C)(C)CP(C)C)CCCC[C@H]2C[C@H](Cl)N1, calculated (gas phase, atoms numbered as in the SMILES, hydrogens last, ±0.1 kcal/mol):

| conformer | shape | relative energy (kcal/mol) |
| --- | --- | --- |
| 1 | C1-S2-C3-C4 55°; C4-C5-C6-C7 47°; C5-C6-C9-P10 174°; C6-C9-P10-C11 -95° | 0.00 |
| 2 | C1-S2-C3-C4 56°; C4-C5-C6-C7 -73°; C5-C6-C9-P10 -180°; C6-C9-P10-C11 -161° | 0.87 |
| 3 | C1-S2-C3-C4 -79°; C4-C5-C6-C7 46°; C5-C6-C9-P10 174°; C6-C9-P10-C11 -96° | 1.23 |
| 4 | C1-S2-C3-C4 56°; C4-C5-C6-C7 46°; C5-C6-C9-P10 -82°; C6-C9-P10-C11 -93° | 1.54 |
| 5 | C1-S2-C3-C4 -172°; C4-C5-C6-C7 166°; C5-C6-C9-P10 69°; C6-C9-P10-C11 -106° | 2.90 |